Geometry (calculated, gas phase, Å, at the energy minimum):

CC(=O)NCC(C)(C)N(Cc1cnc(N)nn1)C1CCCCC1, C16H28N6O

51
C16H28N6O
H 1.434 -1.180 1.801
H 2.158 -2.144 -0.271
C 3.162 1.440 2.676
N 3.168 0.241 0.731
H -0.960 0.112 1.586
H 1.090 1.168 -1.430
H -0.266 -1.695 -2.879
C -0.218 0.019 3.483
C 1.445 1.760 1.278
H -1.274 1.592 -4.450
H 1.959 -0.349 -1.341
H -1.757 1.681 -0.704
C -2.105 0.982 -4.082
C -0.986 -0.121 -1.583
O 0.630 -0.468 4.214
C -1.426 1.341 -1.687
C -1.265 -2.393 0.065
C -1.029 1.225 3.885
H -0.373 2.095 3.856
H 1.128 -3.523 0.085
H -1.184 -3.308 0.649
C -0.546 -0.644 -2.954
H -2.088 -1.809 0.476
H -1.374 1.093 4.907
N 3.779 1.720 3.855
H -1.885 -0.666 -1.301
H -2.917 1.083 -4.803
C 1.993 0.784 0.438
N -0.018 -0.305 -0.487
H -1.883 1.397 3.232
C 1.162 -2.558 -0.422
H -1.508 -2.674 -0.959
H 4.459 1.041 4.149
H -1.322 -0.833 -4.960
H -2.513 -1.090 -3.699
H 1.012 -2.733 -1.486
C 0.393 -1.465 1.652
C -1.657 -0.471 -3.988
H -3.423 0.946 -2.386
C 0.070 -1.651 0.155
H 0.522 2.262 1.011
H -0.590 1.980 -1.985
N 2.020 2.105 2.409
H 3.178 2.085 4.572
N 3.776 0.571 1.864
N -0.483 -0.481 2.247
C -2.541 1.502 -2.717
H 0.343 -0.100 -3.285
H 0.265 -2.424 2.157
H -2.836 2.550 -2.784
C 1.279 0.307 -0.792

Rotational constants (GHz): 0.438, 0.167, 0.160

F[C@@H]1CNCCO1, C4H8FNO

15
C4H8FNO
F 0.157 -2.118 -1.660
O 1.253 -0.821 -0.258
C 0.250 1.201 0.601
H 2.211 0.393 1.034
H -1.963 -0.641 -1.093
H -0.611 0.300 -1.774
C -0.009 -1.327 -0.562
H -0.376 -1.952 0.259
N -1.061 0.639 0.298
H 0.652 1.802 -0.226
C 1.194 0.048 0.869
H -1.741 1.371 0.156
H 0.176 1.829 1.488
C -0.984 -0.215 -0.880
H 0.852 -0.508 1.747

Rotational constants (GHz): 4.775, 2.436, 1.751

C=C/C=C(/CC(C)=O)C(=O)CC#N, C10H11NO2

24
C10H11NO2
C -1.203 0.071 -0.567
C 1.014 2.151 -0.940
H 3.037 2.717 -0.723
H -0.270 -4.146 0.901
H -1.124 1.799 0.761
C 0.258 -0.176 -0.399
H 1.220 -3.665 1.694
C -0.097 -2.049 1.203
C -1.845 1.264 0.148
H -0.314 -3.641 2.605
C 2.032 3.020 -0.986
O -1.894 -0.705 -1.185
C -2.464 2.189 -0.797
O -0.817 -1.294 1.821
N -2.909 2.937 -1.557
C 1.207 0.765 -0.548
H 0.028 2.486 -1.235
C 0.151 -3.464 1.641
H 0.235 -2.259 -0.882
H 1.660 -1.752 0.012
C 0.583 -1.602 -0.080
H -2.609 0.846 0.802
H 1.881 4.046 -1.287
H 2.239 0.464 -0.401

Rotational constants (GHz): 1.092, 0.542, 0.408

C[C@@H]1C[C@@H]1N(C)C, C6H13N

20
C6H13N
C -1.348 -0.668 1.181
H 1.751 0.077 1.202
H 1.346 1.473 -0.881
C 1.266 -0.728 -0.723
H -2.500 1.062 -0.513
H -2.053 1.859 1.009
H -0.819 -0.650 -1.465
H -2.179 -1.137 0.632
C 2.040 -0.758 0.567
H 1.859 -1.682 1.117
H -0.619 -1.439 1.424
C 1.016 0.590 -1.409
H -1.741 -0.254 2.108
C -0.124 -0.158 -0.782
H -1.154 2.218 -0.473
H 3.111 -0.691 0.374
N -0.706 0.382 0.409
H 1.072 0.641 -2.486
H 1.437 -1.569 -1.381
C -1.656 1.433 0.089

Rotational constants (GHz): 4.072, 2.072, 1.625

C[C@@]12CCCC[C@@H]1CCC[C@@H](N)CC2, C13H25N

39
C13H25N
C -0.408 -0.010 -2.341
H -1.415 -0.781 1.643
H -2.701 -3.101 0.197
H 1.400 2.264 1.608
H 1.743 -1.023 -0.575
H -2.647 0.628 0.140
C -0.815 0.041 -0.868
C 2.563 0.496 1.330
H -0.984 -0.772 -2.868
H 1.205 2.714 -0.919
H 0.647 -0.253 -2.467
H 1.933 -1.324 2.239
H 3.078 0.685 2.277
H -0.892 -2.446 1.566
C -3.028 -1.233 -0.845
H 3.325 0.146 0.628
H -0.482 -2.058 -0.929
H -0.593 0.950 -2.828
H -4.108 -1.128 -0.951
C 1.190 1.729 -0.447
C 1.518 -0.598 1.539
C -2.359 0.133 -0.793
N 3.198 2.674 0.530
H -0.913 2.134 -0.584
H 2.903 3.615 0.301
C 2.036 1.831 0.821
H 0.646 -0.178 2.043
C -0.363 -1.272 -0.173
H 1.694 1.067 -1.150
H -3.451 -1.864 1.184
H 1.332 -2.404 0.392
C -2.689 -2.033 0.421
C 1.108 -1.345 0.252
C -0.278 1.325 -0.212
H -2.709 0.776 -1.604
H 3.796 2.743 1.344
H -0.482 1.277 0.861
C -1.313 -1.634 0.969
H -2.685 -1.770 -1.732

Rotational constants (GHz): 1.274, 0.454, 0.388

C[C@@]12CCCC[C@@H]1CCC[C@H](N)CC2, C13H25N

39
C13H25N
C 0.166 1.587 1.453
H 1.324 -1.286 -0.407
H 2.094 1.630 -0.839
H -2.927 0.459 -0.986
C -0.421 0.173 1.380
C -1.066 -1.938 -2.369
H 1.629 -0.667 -2.003
C 1.639 1.627 1.844
H 3.281 0.358 -0.907
H 0.062 2.092 0.492
H -0.132 -2.485 -2.206
H 1.999 2.645 1.640
N 1.761 1.277 3.262
H -0.124 1.204 -1.298
H 1.308 1.976 3.837
H -1.484 -2.299 -3.310
C -2.021 -2.217 -1.215
C 1.284 -0.374 -1.008
C 2.524 0.665 1.054
H -1.709 0.079 -2.692
H -0.549 -2.236 0.337
C -0.778 -0.445 -2.462
H -1.160 0.028 2.171
H -2.138 1.729 -0.061
H -0.096 -0.237 -3.289
H 2.402 -0.340 1.462
H 2.735 1.258 3.538
C 2.321 0.628 -0.464
H -2.989 -1.756 -1.427
C -2.372 0.663 -0.073
H -2.152 -1.833 0.912
H 0.363 -0.555 1.585
H -0.389 2.201 2.166
H -3.032 0.455 0.771
C -1.451 -1.669 0.089
C -1.094 -0.174 0.044
H -2.200 -3.288 -1.115
H 3.561 0.946 1.262
C -0.169 0.119 -1.167

Rotational constants (GHz): 1.225, 0.476, 0.407